Proton affinities (calculated, gas phase, 298.15 K, ±1.8 kJ/mol)

**O=C1NCC1Cl**

ion formed: atom; proton affinity (kJ/mol)
[OH+]=C1NCC1Cl: O; 834.7

**CC(=O)NCO[SiH3]**

CC(=[OH+])NCO[SiH3]: O; 895.1

**CC(=O)C(=O)CS**

CC(=O)C(=[OH+])CS: O; 804.5
CC(=[OH+])C(=O)CS: O; 794.6
CC(=O)C(=O)C[SH2+]: S; 781.2

**CS(=O)(=O)C1CCNC1**

CS(=O)(=O)C1CC[NH2+]C1: N; 947.7

**COC(=O)CCl**

COC(=[OH+])CCl: O; 813.4
C[OH+]C(=O)CCl: O; 728.2

**ClN1CCOCC1**

Cl[NH+]1CCOCC1: N; 868.9
ClN1CC[OH+]CC1: O; 787.3

**CS(=O)(=O)C=CP**

CS(=O)(=O)C=C[PH3+]: P; 852.9
CS(=O)(=[OH+])C=CP: O; 821.0

**CP(C)C1CC1C#N**

C[PH+](C)C1CC1C#N: P; 930.4
CP(C)C1CC1C#[NH+]: N; 826.7

**COC(=O)CCC(C)N**

COC(=O)CCC(C)[NH3+]: N; 976.7

**CC(CCN)ON=O**

CC(CC[NH3+])ON=O: N; 937.3

**CCc1cn[nH]n1**

CCc1cn[nH][nH+]1: N; 857.9
CCc1c[nH+][nH]n1: N; 849.0

**C#CCC(C=C)OC#N**

C#CCC(C=C)OC#[NH+]: N; 837.2